## Reaction enthalpies from bond strengths, calculated (gas phase, 298.15 K, bond dissociation enthalpies in kJ/mol, ±2 kJ/mol)

OCCc1cncnc1 + C (methane) → CCCc1cncnc1 + O (water)
Broken: C-O in OCCc1cncnc1 397.7, C-H in C (methane) 438.0
Formed: C-C in CCCc1cncnc1 377.8, O-H in O (water) 496.4
ΔH = 835.7 - 874.2 = -38.5 kJ/mol